**Reaction enthalpies from bond strengths, calculated (isolated molecules, 298.15 K, bond dissociation enthalpies in kJ/mol, machine-learned potential, ±2 kJ/mol)**

NC=CC=Nc1ccc(Cl)cc1 + hydrogen peroxide, OO → Oc1ccc(Cl)cc1 + NC=CC=NO; broken C-N in NC=CC=Nc1ccc(Cl)cc1 396.9, O-O in hydrogen peroxide, OO 209.5; formed C-O in Oc1ccc(Cl)cc1 466.6, N-O in NC=CC=NO 259.2; ΔH 606.4 - 725.8 = -119.4 kJ/mol

CCCC(=O)OO + hydrogen fluoride, F → CCF + peracetic acid, CC(=O)OO; broken C-C in CCCC(=O)OO 360.4, F-H in hydrogen fluoride, F 570.3; formed C-F in CCF 473.2, C-H in peracetic acid, CC(=O)OO 414.1; ΔH 930.7 - 887.3 = 43.4 kJ/mol

OCCc1ccnnc1 + chlorine, ClCl → hydrogen chloride, Cl + OCC(Cl)c1ccnnc1; broken H-C in OCCc1ccnnc1 375.9, Cl-Cl in chlorine, ClCl 242.0; formed H-Cl in hydrogen chloride, Cl 431.1, C-Cl in OCC(Cl)c1ccnnc1 308.2; ΔH 617.9 - 739.3 = -121.4 kJ/mol